Computed geometry and vibrations of CC(=O)N[C@H]1CCNC[C@@]1(C)[N+](=O)[O-], C8H15N3O3 (isolated molecules, Å, at the energy minimum)

29
CC(=O)N[C@H]1CCNC[C@@]1(C)[N+](=O)[O-]
H 1.36 2.57 0.86
H -2.58 0.47 -1.59
N -0.16 0.69 1.98
H -3.22 1.93 0.31
H -1.05 2.23 -0.91
H 2.10 0.99 0.60
H 0.83 -1.74 0.78
H 2.63 -2.98 0.39
H 2.83 -3.32 -1.34
C -0.05 0.99 0.49
C 1.85 -1.48 -0.98
H 3.83 -2.10 -0.58
N 0.83 -1.27 -0.10
H -1.66 -1.71 -0.99
C 2.84 -2.54 -0.58
O 1.95 -0.86 -2.03
C 1.30 1.65 0.29
O -0.13 -0.47 2.36
O -0.24 1.66 2.73
C -1.60 -0.90 -0.26
C -0.20 -0.29 -0.35
H -3.65 -0.26 -0.39
H -1.76 -1.32 0.73
H -0.03 0.04 -1.37
C -2.66 0.15 -0.54
H 1.43 1.86 -0.77
N -2.46 1.27 0.38
C -1.20 1.93 0.14
H -1.13 2.82 0.77

Frequencies (harmonic, cm-1): 38, 50, 68, 83, 103, 137, 202, 209, 239, 260, 279, 326, 328, 363, 401, 442, 465, 492, 517, 551, 580, 618, 647, 656, 734, 801, 816, 879, 911, 915, 954, 967, 1003, 1021, 1040, 1059, 1061, 1126, 1161, 1168, 1185, 1194, 1223, 1239, 1271, 1302, 1320, 1342, 1358, 1383, 1393, 1397, 1410, 1418, 1434, 1481, 1483, 1491, 1494, 1495, 1497, 1508, 1514, 1539, 1606, 1739, 2944, 2954, 3056, 3058, 3059, 3063, 3099, 3118, 3122, 3140, 3145, 3147, 3147, 3561, 3653
Zero-point energy: 153.9 kcal/mol
Entropy at 298.15 K (vibrations below 60 cm^-1 counted as 60): 492.5 J/(mol K)
Rotational constants (GHz): 1.055, 0.534, 0.466